Conformers (computed, gas phase, atoms numbered as in the SMILES, hydrogens last, ±0.4 kJ/mol)

COC(=O)Oc1c[nH]nc1CC[C@H](O)[C@@H]1CC[C@H](O)CO[C@H]1SC:

conformer: shape, energy above the lowest (kJ/mol)
- 1: C1-O2-C3-O4 -3°; O2-C3-O5-C6 -166°; C3-O5-C6-C7 -53°; N9-C10-C11-C12 128°; C10-C11-C12-C13 -48°; hydrogen bond O19-H···O21 2.20 Å, 0.0
- 2: C1-O2-C3-O4 -3°; O2-C3-O5-C6 177°; C3-O5-C6-C7 -117°; N9-C10-C11-C12 -91°; C10-C11-C12-C13 174°, 21.3
- 3: C1-O2-C3-O4 0°; O2-C3-O5-C6 -179°; C3-O5-C6-C7 -5°; N9-C10-C11-C12 -77°; C10-C11-C12-C13 75°; hydrogen bond O14-H···N9 1.94 Å; hydrogen bond O19-H···O21 2.11 Å, 23.8
- 4: C1-O2-C3-O4 -1°; O2-C3-O5-C6 177°; C3-O5-C6-C7 0°; N9-C10-C11-C12 -115°; C10-C11-C12-C13 -172°, 26.7
- 5: C1-O2-C3-O4 0°; O2-C3-O5-C6 -173°; C3-O5-C6-C7 -103°; N9-C10-C11-C12 -88°; C10-C11-C12-C13 -62°, 32.7

COC(=O)Oc1cccc(NN)c1:

- 1: C1-O2-C3-O4 0°; O2-C3-O5-C6 -179°; C3-O5-C6-C7 -130°; C9-C10-N11-N12 157°; C10-N11-N12-H21 84°, 0.0
- 2: C1-O2-C3-O4 1°; O2-C3-O5-C6 180°; C3-O5-C6-C7 -103°; C9-C10-N11-N12 25°; C10-N11-N12-H21 35°, 2.4
- 3: C1-O2-C3-O4 0°; O2-C3-O5-C6 -179°; C3-O5-C6-C7 -101°; C9-C10-N11-N12 162°; C10-N11-N12-H21 -91°, 5.4
- 4: C1-O2-C3-O4 -1°; O2-C3-O5-C6 180°; C3-O5-C6-C7 122°; C9-C10-N11-N12 -23°; C10-N11-N12-H21 -92°, 5.6
- 5: C1-O2-C3-O4 1°; O2-C3-O5-C6 -178°; C3-O5-C6-C7 65°; C9-C10-N11-N12 160°; C10-N11-N12-H21 -92°, 6.0

COC(=O)Oc1cnccc1F:

- 1: C1-O2-C3-O4 0°; O2-C3-O5-C6 177°; C3-O5-C6-C7 116°, 0.0
- 2: C1-O2-C3-O4 2°; O2-C3-O5-C6 8°; C3-O5-C6-C7 -116°, 9.3
- 3: C1-O2-C3-O4 -179°; O2-C3-O5-C6 -178°; C3-O5-C6-C7 -113°, 14.8

COC(=O)Oc1cnnc(/N=N/C2CCCCCC2)n1:

- 1: C1-O2-C3-O4 1°; O2-C3-O5-C6 -176°; C3-O5-C6-C7 42°; N9-C10-N11-N12 -137°; N11-N12-C13-C14 -109°, 0.0
- 2: C1-O2-C3-O4 -1°; O2-C3-O5-C6 176°; C3-O5-C6-C7 -41°; N9-C10-N11-N12 -135°; N11-N12-C13-C14 -107°, 0.1
- 3: C1-O2-C3-O4 0°; O2-C3-O5-C6 176°; C3-O5-C6-C7 -40°; N9-C10-N11-N12 -129°; N11-N12-C13-C14 133°, 1.7
- 4: C1-O2-C3-O4 1°; O2-C3-O5-C6 -176°; C3-O5-C6-C7 46°; N9-C10-N11-N12 -134°; N11-N12-C13-C14 -117°, 2.6
- 5: C1-O2-C3-O4 -1°; O2-C3-O5-C6 -177°; C3-O5-C6-C7 -87°; N9-C10-N11-N12 56°; N11-N12-C13-C14 129°, 4.0